Enthalpies of isomers (calculated, isolated molecules, 298.15 K):

**C15H25N5O3S (±4 kJ/mol)**

isomer                                                                        relative enthalpy (kJ/mol)
CC(=O)Nc1nnnc(CC[C@@H](C)C2CCCCC2)c1S(N)(=O)=O                                0.0
CO[C@@H]1CCCCN1CS[C@@H]1C[C@@H](NC(C)=O)Cc2[nH]nnc2O1                         4.6
CO[C@@]1([C@@](C)(O)[C@@H]2CCC[C@H]3S[C@H](N)[C@@H]23)C[C@@H](NO)c2n[nH]nc21  213.9

**C11H8ClNO2 (±1 kJ/mol)**

isomer                         relative enthalpy (kJ/mol)
N#Cc1ccc(CC(=O)/C=C(\O)Cl)cc1  0.0
N#Cc1ccc(CC(=O)/C=C(/O)Cl)cc1  47.4